Bond dissociation enthalpies (calculated, gas phase, 298.15 K, some bonds left out, ±0.02 eV)

**Nc1cc(O)n[nH]1**

bond	radicals formed	bond dissociation enthalpy (eV)
C-H	Nc1[c]c(O)n[nH]1 + hydrogen atom ([H])	5.286
C-O	Nc1c[c]n[nH]1 + hydroxyl radical ([OH])	5.084
C-N	amino radical ([NH2]) + Oc1c[c][nH]n1	4.730
N-H	NC1=CC(O)=N[N]1 + hydrogen atom ([H])	3.754
O-H	Nc1cc([O])n[nH]1 + hydrogen atom ([H])	3.725
N-H	[NH]c1cc(O)n[nH]1 + hydrogen atom ([H])	3.647

**CCc1cccc2ccc(CN)cc12**

bond	radicals formed	bond dissociation enthalpy (eV)
C-H	CCc1cc[c]c2ccc(CN)cc12 + hydrogen atom ([H])	4.907
C-H	CCc1cccc2[c]cc(CN)cc12 + hydrogen atom ([H])	4.886
C-H	CCc1c[c]cc2ccc(CN)cc12 + hydrogen atom ([H])	4.882
C-H	CCc1cccc2c[c]c(CN)cc12 + hydrogen atom ([H])	4.881
C-H	CCc1[c]ccc2ccc(CN)cc12 + hydrogen atom ([H])	4.876
C-H	CCc1cccc2ccc(CN)[c]c12 + hydrogen atom ([H])	4.846
C-C	ethyl radical ([CH2]C) + NCc1ccc2ccc[c]c2c1	4.420
C-H	[CH2]Cc1cccc2ccc(CN)cc12 + hydrogen atom ([H])	4.395
N-H	CCc1cccc2ccc(C[NH])cc12 + hydrogen atom ([H])	4.351
C-C	CCc1cccc2cc[c]cc12 + [CH2]N	4.143
C-H	C[CH]c1cccc2ccc(CN)cc12 + hydrogen atom ([H])	3.758
C-H	CCc1cccc2ccc([CH]N)cc12 + hydrogen atom ([H])	3.423
C-C	methyl radical ([CH3]) + [CH2]c1cccc2ccc(CN)cc12	3.304
C-N	[CH2]c1ccc2cccc(CC)c2c1 + amino radical ([NH2])	3.135

**CSC(O)C(=O)OCCN**

bond	radicals formed	bond dissociation enthalpy (eV)
O-H	CSC([O])C(=O)OCCN + hydrogen atom ([H])	4.575
C-O	CSC(O)[C]=O + NCC[O]	4.407
N-H	CSC(O)C(=O)OCC[NH] + hydrogen atom ([H])	4.364
C-H	CSC(O)C(=O)O[CH]CN + hydrogen atom ([H])	4.358
C-H	[CH2]SC(O)C(=O)OCCN + hydrogen atom ([H])	4.093
C-H	CSC(O)C(=O)OC[CH]N + hydrogen atom ([H])	3.912
C-O	CSC(O)C([O])=O + [CH2]CN	3.809
C-N	[CH2]COC(=O)C(O)SC + amino radical ([NH2])	3.778
C-C	CS[CH]O + NCCO[C]=O	3.724
C-C	[CH2]OC(=O)C(O)SC + [CH2]N	3.635
C-O	CS[CH]C(=O)OCCN + hydroxyl radical ([OH])	3.573
C-H	CS[C](O)C(=O)OCCN + hydrogen atom ([H])	3.523
C-S	methyl radical ([CH3]) + NCCOC(=O)C(O)[S]	3.275
C-S	C[S] + NCCOC(=O)[CH]O	2.539

**CC(C)(C)C1CC(C#N)CCC1S(C)(=O)=O**

bond	radicals formed	bond dissociation enthalpy (eV)
C-C	CC(C)(C)C1C[CH]CCC1S(C)(=O)=O + [C]#N	5.177
C-H	[CH2]S(=O)(=O)C1CCC(C#N)CC1C(C)(C)C + hydrogen atom ([H])	4.514
C-H	[CH2]C(C)(C)C1CC(C#N)CCC1S(C)(=O)=O + hydrogen atom ([H])	4.401
C-H	CC(C)(C)C1CC(C#N)C[CH]C1S(C)(=O)=O + hydrogen atom ([H])	4.181
C-H	CC(C)(C)C1CC(C#N)CC[C]1S(C)(=O)=O + hydrogen atom ([H])	4.127
C-H	CC(C)(C)[C]1CC(C#N)CCC1S(C)(=O)=O + hydrogen atom ([H])	3.911
C-H	CC(C)(C)C1C[C](C#N)CCC1S(C)(=O)=O + hydrogen atom ([H])	3.874
C-C	methyl radical ([CH3]) + C[C](C)C1CC(C#N)CCC1S(C)(=O)=O	3.525
C-C	tert-butyl radical (C[C](C)C) + CS(=O)(=O)C1[CH]CC(C#N)CC1	3.392
C-S	CC(C)(C)C1CC(C#N)CCC1[S](=O)=O + methyl radical ([CH3])	2.993
C-S	CC(C)(C)C1[CH]CCC(C#N)C1 + C[S](=O)=O	2.873

**NCC1CCC(=O)C(Cc2ccccc2)C1**

bond	radicals formed	bond dissociation enthalpy (eV)
C-H	NCC1CCC(=O)C(Cc2cc[c]cc2)C1 + hydrogen atom ([H])	4.894
C-H	NCC1CCC(=O)C(Cc2[c]cccc2)C1 + hydrogen atom ([H])	4.873
C-H	NCC1CCC(=O)C(Cc2c[c]ccc2)C1 + hydrogen atom ([H])	4.864
C-C	[CH2]C1CC(CN)CCC1=O + phenyl radical ([c]1ccccc1)	4.501
N-H	[NH]CC1CCC(=O)C(Cc2ccccc2)C1 + hydrogen atom ([H])	4.305
C-H	NCC1[CH]CC(=O)C(Cc2ccccc2)C1 + hydrogen atom ([H])	4.272
C-H	NCC1[CH]C(Cc2ccccc2)C(=O)CC1 + hydrogen atom ([H])	4.271
C-H	NC[C]1CCC(=O)C(Cc2ccccc2)C1 + hydrogen atom ([H])	4.256
C-H	NCC1C[CH]C(=O)C(Cc2ccccc2)C1 + hydrogen atom ([H])	4.014
C-H	N[CH]C1CCC(=O)C(Cc2ccccc2)C1 + hydrogen atom ([H])	3.988
C-H	NCC1CCC(=O)C([CH]c2ccccc2)C1 + hydrogen atom ([H])	3.840
C-H	NCC1CCC(=O)[C](Cc2ccccc2)C1 + hydrogen atom ([H])	3.796
C-N	amino radical ([NH2]) + [CH2]C1CCC(=O)C(Cc2ccccc2)C1	3.710
C-C	[CH2]N + O=C1CC[CH]CC1Cc1ccccc1	3.541
C-C	NCC1C[CH]C(=O)CC1 + benzyl radical ([CH2]c1ccccc1)	3.012

**CCC(C)CCC(N)=O**

bond	radicals formed	bond dissociation enthalpy (eV)
N-H	CCC(C)CCC([NH])=O + hydrogen atom ([H])	4.852
C-H	[CH2]CC(C)CCC(N)=O + hydrogen atom ([H])	4.386
C-H	[CH2]C(CC)CCC(N)=O + hydrogen atom ([H])	4.372
C-N	CCC(C)CC[C]=O + amino radical ([NH2])	4.269
C-H	CCC(C)[CH]CC(N)=O + hydrogen atom ([H])	4.256
C-H	C[CH]C(C)CCC(N)=O + hydrogen atom ([H])	4.241
C-H	CC[C](C)CCC(N)=O + hydrogen atom ([H])	4.193
C-H	CCC(C)C[CH]C(N)=O + hydrogen atom ([H])	4.071
C-C	methyl radical ([CH3]) + [CH2]C(C)CCC(N)=O	3.846
C-C	CC[CH]CCC(N)=O + methyl radical ([CH3])	3.809
C-C	[CH2]CC(C)CC + N[C]=O	3.786
C-C	C[CH]CC + [CH2]CC(N)=O	3.781
C-C	ethyl radical ([CH2]C) + C[CH]CCC(N)=O	3.764
C-C	[CH2]C(C)CC + [CH2]C(N)=O	3.727

**C#Cc1csc(C2CC2)n1**

bond	radicals formed	bond dissociation enthalpy (eV)
C-C	[C]#C + [c]1csc(C2CC2)n1	6.081
C-H	[C]#Cc1csc(C2CC2)n1 + hydrogen atom ([H])	5.627
C-H	C#Cc1[c]sc(C2CC2)n1 + hydrogen atom ([H])	5.172
C-C	C#Cc1cs[c]n1 + [CH]1CC1	4.999
C-H	C#Cc1csc(C2[CH]C2)n1 + hydrogen atom ([H])	4.727
C-H	C#Cc1csc([C]2CC2)n1 + hydrogen atom ([H])	4.296

**COCNCCN**

bond	radicals formed	bond dissociation enthalpy (eV)
N-H	COCNCC[NH] + hydrogen atom ([H])	4.321
N-H	COC[N]CCN + hydrogen atom ([H])	4.204
C-H	[CH2]OCNCCN + hydrogen atom ([H])	4.157
C-H	CO[CH]NCCN + hydrogen atom ([H])	4.126
C-H	COCN[CH]CN + hydrogen atom ([H])	3.981
C-H	COCNC[CH]N + hydrogen atom ([H])	3.971
C-N	[CH2]CNCOC + amino radical ([NH2])	3.777
C-N	COC[NH] + [CH2]CN	3.736
C-N	[CH2]OC + [NH]CCN	3.659
C-O	methyl radical ([CH3]) + NCCNC[O]	3.613
C-O	methoxy radical (C[O]) + [CH2]NCCN	3.580
C-C	[CH2]NCOC + [CH2]N	3.377